# Effects of one substituent (calculated, isolated molecules)

## Length of the B-C bond

substituent	molecule	length of the B-C bond (Å)
2-oxopropyl	CC(=O)CCBc1ccc([N+](=O)[O-])cc1	1.558
H	CBc1ccc([N+](=O)[O-])cc1	1.557
2-hydroxyethyl	O=[N+]([O-])c1ccc(BCCCO)cc1	1.566
nitro	O=[N+]([O-])CBc1ccc([N+](=O)[O-])cc1	1.572
chloro	O=[N+]([O-])c1ccc(BCCl)cc1	1.566
dihydroxyboryl	O=[N+]([O-])c1ccc(BCB(O)O)cc1	1.555

## Length of the C=O bond

substituent	molecule	length of the C=O bond (Å)
acetyl	COC(=O)CC(=O)CC(C)=O	1.209
mercapto	COC(=O)CC(=O)CS	1.209
fluoro	COC(=O)CC(=O)CF	1.207
nitro	COC(=O)CC(=O)C[N+](=O)[O-]	1.205
dimethylphosphino	COC(=O)CC(=O)CP(C)C	1.210
methylsulfonyloxy	COC(=O)CC(=O)COS(C)(=O)=O	1.205
chloro	COC(=O)CC(=O)CCl	1.207
tert-butyl	COC(=O)CC(=O)CC(C)(C)C	1.210
bromo	COC(=O)CC(=O)CBr	1.208
amino	COC(=O)CC(=O)CN	1.209
benzyl	COC(=O)CC(=O)CCc1ccccc1	1.209
cyclopropyl	COC(=O)CC(=O)CC1CC1	1.210
vinyl	C=CCC(=O)CC(=O)OC	1.208
methylsulfonyl	COC(=O)CC(=O)CS(C)(=O)=O	1.209
phosphonooxy	COC(=O)CC(=O)COP(=O)(O)O	1.206
formyl	COC(=O)CC(=O)CC=O	1.209
isopropyl	COC(=O)CC(=O)CC(C)C	1.209
methoxy	COCC(=O)CC(=O)OC	1.208
carboxy	COC(=O)CC(=O)CC(=O)O	1.210
cyano	COC(=O)CC(=O)CC#N	1.204
acetoxy	COC(=O)CC(=O)COC(C)=O	1.206
methoxycarbonyl	COC(=O)CC(=O)CC(=O)OC	1.209
ethynyl	C#CCC(=O)CC(=O)OC	1.206
acetamido	COC(=O)CC(=O)CNC(C)=O	1.207
carbamoyl	COC(=O)CC(=O)CC(N)=O	1.213
methylthio	COC(=O)CC(=O)CSC	1.211
ethyl	CCCC(=O)CC(=O)OC	1.209
aminomethyl	COC(=O)CC(=O)CCN	1.212
H	COC(=O)CC(C)=O	1.209
peroxycarboxy	COC(=O)CC(=O)CC(=O)OO	1.208
hydroxymethyl	COC(=O)CC(=O)CCO	1.213
dimethylamino	COC(=O)CC(=O)CN(C)C	1.208
phenyl	COC(=O)CC(=O)Cc1ccccc1	1.209
diazomethyl	COC(=O)CC(=O)CC=[N+]=[N-]	1.208
methyl	CCC(=O)CC(=O)OC	1.209
hydroxy	COC(=O)CC(=O)CO	1.207
trifluoromethyl	COC(=O)CC(=O)CC(F)(F)F	1.207

substituent	molecule	length of the C=O bond (Å)
acetoxy	CC(=O)OCOC(=O)OC[Si](C)(C)C	1.201
trifluoromethyl	C[Si](C)(C)COC(=O)OCC(F)(F)F	1.201
H	COC(=O)OC[Si](C)(C)C	1.203
propargyl	C#CCCOC(=O)OC[Si](C)(C)C	1.203
acetyl	CC(=O)COC(=O)OC[Si](C)(C)C	1.204
mercapto	C[Si](C)(C)COC(=O)OCS	1.205